Enthalpies of isomers (computed, gas phase, 298.15 K)

**C11H17ClO3S (±0.3 kcal/mol)**

| isomer | relative enthalpy (kcal/mol) |
| --- | --- |
| CCO[C@@]12C[C@H](Cl)CC[C@@H]1C[C@@H](C(=O)O)S2 | 3.0 |
| CCO[C@@]12C[C@@H](Cl)CC[C@H]1C[C@H](C(=O)O)S2 | 2.6 |
| CCO[C@@]12C[C@@H](Cl)CC[C@@H]1C[C@H](C(=O)O)S2 | 0.4 |
| CCO[C@@]12C[C@@H](Cl)CC[C@@H]1C[C@@H](C(=O)O)S2 | 0.0 |

**C8H12N2O3S (±0.6 kcal/mol)**

| isomer | relative enthalpy (kcal/mol) |
| --- | --- |
| O=[N+]([O-])[C@@H]1O[C@@H](/N=C/C2CC2)C[C@H]1S | 63.1 |
| C/C=C/[C@@H](SC)[C@@H](O)Oc1nnco1 | 6.7 |
| O=S(=O)(c1ccn[nH]1)[C@@H]1CCCOC1 | 0.0 |

**C18H23NO2S (±0.3 kcal/mol)**

| isomer | relative enthalpy (kcal/mol) |
| --- | --- |
| O=C(O[C@@H]1CCC[C@@H]2[C@@H]3CCS[C@H]3CN[C@H]21)c1ccccc1 | 9.0 |
| O=C(O[C@@H]1CCC[C@@H]2[C@@H]3CCS[C@H]3CN[C@@H]21)c1ccccc1 | 4.7 |
| O=C(O[C@@H]1CCC[C@@H]2[C@@H]3CCS[C@@H]3CN[C@H]21)c1ccccc1 | 0.0 |
| O=C(O[C@@H]1CCC[C@@H]2[C@H]3CCS[C@@H]3CN[C@H]21)c1ccccc1 | 0.0 |

**C15H20N4O5 (±0.3 kcal/mol)**

| isomer | relative enthalpy (kcal/mol) |
| --- | --- |
| C#C[C@@]1([C@@H](O)OC(=O)[C@]2(N)CCC[C@@H]2C(=O)O)C[C@H](C#N)[C@@H]1NN | 6.0 |
| C#C[C@@]1([C@@H](O)OC(=O)[C@]2(N)CCC[C@H]2C(=O)O)C[C@@H](C#N)[C@@H]1NN | 3.2 |
| C#C[C@@]1([C@H](O)OC(=O)[C@@]2(N)CCC[C@H]2C(=O)O)C[C@@H](C#N)[C@H]1NN | 0.6 |
| C#C[C@@]1([C@@H](O)OC(=O)[C@]2(N)CCC[C@@H]2C(=O)O)C[C@@H](C#N)[C@@H]1NN | 0.0 |

**C11H21ClN2O4S3Si (±0.3 kcal/mol)**

| isomer | relative enthalpy (kcal/mol) |
| --- | --- |
| C[Si](C)(C)[C@@H]1CC[C@@H](O[C@]23NCO[C@H](S(N)(=O)=O)[C@@]2(Cl)S3)S1 | 1.4 |
| C[Si](C)(C)[C@@H]1CC[C@@H](O[C@@]23NCO[C@@H](S(N)(=O)=O)[C@]2(Cl)S3)S1 | 0.0 |

**C13H13NO (±0.7 kcal/mol)**

| isomer | relative enthalpy (kcal/mol) |
| --- | --- |
| C=CO[C@@H](/C=C\C#CC)c1ccncc1 | 2.1 |
| C#C/C=C\[C@@H](OC=C)c1ccc(N)cc1 | 0.0 |

**C9H8BF3N2O3 (±0.8 kcal/mol)**

| isomer | relative enthalpy (kcal/mol) |
| --- | --- |
| CC#Cc1nncc(B(O)O)c1COC(F)(F)F | 62.0 |
| NCc1cc(C(F)(F)F)c(B(O)O)c2ncoc12 | 0.0 |

**C10H16F4N2OS (±0.3 kcal/mol)**

| isomer | relative enthalpy (kcal/mol) |
| --- | --- |
| NN[C@@H]1C[C@@H](OC(F)(F)F)C[C@@H]2C[C@H](F)C[C@H]2S1 | 2.5 |
| NN[C@@H]1C[C@@H](OC(F)(F)F)C[C@@H]2C[C@H](F)C[C@@H]2S1 | 1.2 |
| NN[C@@H]1C[C@@H](OC(F)(F)F)C[C@@H]2C[C@@H](F)C[C@H]2S1 | 1.0 |
| NN[C@@H]1C[C@@H](OC(F)(F)F)C[C@H]2C[C@H](F)C[C@@H]2S1 | 0.0 |